**Conformers (calculated, gas phase, atoms numbered as in the SMILES, hydrogens last, ±0.1 kcal/mol)**

CSCC(=S)OCc1ccc([N+](=O)[O-])cc1

conformer	shape	relative energy (kcal/mol)
1	C1-S2-C3-C4 69°; S2-C3-C4-S5 -101°; C3-C4-O6-C7 -172°; C4-O6-C7-C8 75°; O6-C7-C8-C9 32°	0.00
2	C1-S2-C3-C4 -75°; S2-C3-C4-S5 99°; C3-C4-O6-C7 174°; C4-O6-C7-C8 -172°; O6-C7-C8-C9 -136°	1.11
3	C1-S2-C3-C4 74°; S2-C3-C4-S5 -102°; C3-C4-O6-C7 -173°; C4-O6-C7-C8 168°; O6-C7-C8-C9 -44°	1.12
4	C1-S2-C3-C4 -75°; S2-C3-C4-S5 98°; C3-C4-O6-C7 178°; C4-O6-C7-C8 85°; O6-C7-C8-C9 -118°	1.62
5	C1-S2-C3-C4 -85°; S2-C3-C4-S5 -106°; C3-C4-O6-C7 -176°; C4-O6-C7-C8 175°; O6-C7-C8-C9 105°	2.22

O=C(Cc1ccco1)OCc1ccc(Cl)cc1

conformer	shape	relative energy (kcal/mol)
1	O1-C2-C3-C4 -105°; C2-C3-C4-C5 76°; O1-C2-O9-C10 14°; C2-O9-C10-C11 74°; O9-C10-C11-C12 63°	0.00
2	O1-C2-C3-C4 -100°; C2-C3-C4-C5 44°; O1-C2-O9-C10 13°; C2-O9-C10-C11 74°; O9-C10-C11-C12 -113°	0.07
3	O1-C2-C3-C4 140°; C2-C3-C4-C5 115°; O1-C2-O9-C10 1°; C2-O9-C10-C11 83°; O9-C10-C11-C12 -101°	0.16
4	O1-C2-C3-C4 145°; C2-C3-C4-C5 117°; O1-C2-O9-C10 -4°; C2-O9-C10-C11 -170°; O9-C10-C11-C12 31°	0.37

C#Cc1oc(N)cc1C=C

conformer	shape	relative energy (kcal/mol)
1	O4-C5-N6-H12 31°; C7-C8-C9-C10 -1°	0.00
2	O4-C5-N6-H12 159°; C7-C8-C9-C10 174°	1.73

CO[C@@H](O)C(=O)CC(F)F

conformer	shape	relative energy (kcal/mol)
1	C1-O2-C3-O4 64°; O2-C3-O4-H15 100°; O2-C3-C5-O6 -119°; C3-C5-C7-C8 163°; C5-C7-C8-F9 173°; hydrogen bond O4-H···O6 2.06 Å	0.00
2	C1-O2-C3-O4 63°; O2-C3-O4-H15 103°; O2-C3-C5-O6 -122°; C3-C5-C7-C8 36°; C5-C7-C8-F9 58°; hydrogen bond O4-H···O6 2.04 Å	0.64
3	C1-O2-C3-O4 67°; O2-C3-O4-H15 98°; O2-C3-C5-O6 -117°; C3-C5-C7-C8 59°; C5-C7-C8-F9 -70°; hydrogen bond O4-H···O6 2.06 Å	1.23
4	C1-O2-C3-O4 -55°; O2-C3-O4-H15 118°; O2-C3-C5-O6 -124°; C3-C5-C7-C8 159°; C5-C7-C8-F9 173°; hydrogen bond O4-H···O6 2.02 Å	1.53